# Bonds broken and formed, calculated (gas phase, 298.15 K, bond dissociation enthalpies in kcal/mol, ±0.5 kcal/mol)

CCC1COC(=O)C1 + O -> CO + CC1COC(=O)C1
Broken: C-C in CCC1COC(=O)C1 90.5, O-H in O 118.6
Formed: C-O in CO 91.8, C-H in CC1COC(=O)C1 102.5
ΔH = 209.1 - 194.3 = 14.8 kcal/mol

NC[N+](=O)[O-] + OO -> O=[N+]([O-])CNO + O
Broken: N-H in NC[N+](=O)[O-] 101.5, O-O in OO 50.1
Formed: N-O in O=[N+]([O-])CNO 63.7, H-O in O 118.6
ΔH = 151.6 - 182.3 = -30.7 kcal/mol

COC(=O)C1CC(C(C)C)CCC1=O + ClCl -> COC(=O)C1CC(C(C)Cl)CCC1=O + CCl
Broken: C-C in COC(=O)C1CC(C(C)C)CCC1=O 87.2, Cl-Cl in ClCl 57.8
Formed: C-Cl in COC(=O)C1CC(C(C)Cl)CCC1=O 84.6, C-Cl in CCl 83.6
ΔH = 145.0 - 168.2 = -23.2 kcal/mol